Bond strengths (calculated, isolated molecules, 298.15 K, some bonds left out, ±0.5 kcal/mol)

**Cn1nnc(C#N)n1**

bond,radicals formed,bond dissociation enthalpy (kcal/mol)
C-N,[CH3] + N#CC1=N[N]N=N1,103.0
C-C,Cn1n[c]nn1 + [C]#N,135.9
C-H,[CH2]n1nnc(C#N)n1 + [H],96.8

**Cn1nnc(C(=O)F)n1**

bond,radicals formed,bond dissociation enthalpy (kcal/mol)
C-C,Cn1n[c]nn1 + O=[C]F,111.7
C-F,Cn1nnc([C]=O)n1 + [F],120.3
C-H,[CH2]n1nnc(C(=O)F)n1 + [H],96.8

**Cn1nnc(CCO)n1**

bond,radicals formed,bond dissociation enthalpy (kcal/mol)
C-N,[CH3] + OCCC1=N[N]N=N1,98.9
C-C,Cn1n[c]nn1 + [CH2]CO,116.5
C-C,[CH2]c1nnn(C)n1 + [CH2]O,80.7
C-O,[CH2]Cc1nnn(C)n1 + [OH],97.1
C-H,[CH2]n1nnc(CCO)n1 + [H],96.0
C-H,Cn1nnc([CH]CO)n1 + [H],93.0
C-H,Cn1nnc(C[CH]O)n1 + [H],96.0
O-H,Cn1nnc(CC[O])n1 + [H],107.5

**Cn1nnc(NN)n1**

bond,radicals formed,bond dissociation enthalpy (kcal/mol)
C-N,[CH3] + NNC1=N[N]N=N1,82.5
C-N,Cn1n[c]nn1 + [NH]N,94.8
N-N,Cn1nnc([NH])n1 + [NH2],58.9
C-H,[CH2]n1nnc(NN)n1 + [H],94.5
N-H,Cn1nnc([N]N)n1 + [H],76.6
N-H,Cn1nnc(N[NH])n1 + [H],82.4

**Cn1nnc(O)c1Cl**

bond,radicals formed,bond dissociation enthalpy (kcal/mol)
C-N,[CH3] + OC1=C(Cl)[N]N=N1,81.9
C-O,Cn1nn[c]c1Cl + [OH],118.2
C-Cl,Cn1[c]c(O)nn1 + [Cl],101.8
C-H,[CH2]n1nnc(O)c1Cl + [H],95.6
O-H,Cn1nnc([O])c1Cl + [H],85.4

**Cn1nnnc1P(C)C**

bond,radicals formed,bond dissociation enthalpy (kcal/mol)
C-N,[CH3] + CP(C)C1=NN=N[N]1,88.8
C-P,Cn1[c]nnn1 + C[P]C,96.7
C-P,C[P]c1nnnn1C + [CH3],71.5
C-H,[CH2]n1nnnc1P(C)C + [H],96.2
C-H,[CH2]P(C)c1nnnn1C + [H],99.7

**Cn1nnnc1S**

bond,radicals formed,bond dissociation enthalpy (kcal/mol)
C-N,[CH3] + SC1=NN=N[N]1,87.9
C-S,Cn1[c]nnn1 + [SH],95.9
C-H,[CH2]n1nnnc1S + [H],96.5
S-H,Cn1nnnc1[S] + [H],82.7

**Cn1nnnc1[N+](=O)[O-]**

bond,radicals formed,bond dissociation enthalpy (kcal/mol)
C-N,[CH3] + O=[N+]([O-])C1=NN=N[N]1,101.9
C-H,[CH2]n1nnnc1[N+](=O)[O-] + [H],97.5
C-N,Cn1[c]nnn1 + O=[N+][O-],69.1